**Isomers (calculated, gas phase, 298.15 K)**

C14H14N2O (±0.3 kcal/mol):

| isomer | enthalpy above the lowest of these (kcal/mol) |
| --- | --- |
| C=C[C@H](N/C=C/c1ccncc1)c1ccco1 | 0.0 |
| C=C[C@H](N/C=C\c1ccncc1)c1ccco1 | 0.3 |

C11H16N2O (±0.6 kcal/mol):

| isomer | enthalpy above the lowest of these (kcal/mol) |
| --- | --- |
| CN(CN)C(=O)CCc1ccccc1 | 0.0 |
| CN(CCc1ccccc1)C(=O)CN | 2.6 |
| CN(/C=C\Oc1ccccc1)CCN | 42.1 |
| COc1ccc(/C=N/CN(C)C)cc1 | 37.5 |
| COc1ccc(CN(C)/C=C\N)cc1 | 38.3 |
| C=C[C@H](N/C=C\N(C)C)c1ccco1 | 65.5 |
| CCCC(=O)N(C)Cc1ccncc1 | 4.8 |
| CN(/C=C/c1ccncc1)CCCO | 30.7 |
| CO/C=C/N(C)Cc1ccc(N)cc1 | 39.8 |
| COC/C=C/N(C)Cc1ccncc1 | 45.3 |
| COc1ccc(C/N=C/N(C)C)cc1 | 32.9 |
| COCCN(C)/C=C/c1ccncc1 | 40.5 |

C6H9NO5 (±0.5 kcal/mol):

| isomer | enthalpy above the lowest of these (kcal/mol) |
| --- | --- |
| CC(=O)NCC(=O)OCC(=O)O | 0.0 |
| CC(=O)OCOC(=O)CC(N)=O | 0.1 |
| O=C(O)/C=N/OC(=O)CCCO | 54.8 |

C15H21NO4S2 (±0.3 kcal/mol):

| isomer | enthalpy above the lowest of these (kcal/mol) |
| --- | --- |
| CCO[C@H]1[C@@H]([C@H](C=O)c2ccccn2)[C@@H](S)C[C@H]1S(C)(=O)=O | 3.3 |
| CCO[C@H]1[C@H]([C@H](C=O)c2ccccn2)[C@H](S)C[C@H]1S(C)(=O)=O | 3.4 |
| CCO[C@H]1[C@H]([C@H](C=O)c2ccccn2)[C@H](S)C[C@@H]1S(C)(=O)=O | 0.6 |
| CCO[C@H]1[C@H]([C@H](C=O)c2ccccn2)[C@@H](S)C[C@@H]1S(C)(=O)=O | 0.0 |

C3H3N3O2S2 (±0.5 kcal/mol):

| isomer | enthalpy above the lowest of these (kcal/mol) |
| --- | --- |
| O=C(O)CSc1nnns1 | 0.0 |
| COC(=O)Sc1nnns1 | 9.4 |

C20H14N2 (±0.3 kcal/mol):

| isomer | enthalpy above the lowest of these (kcal/mol) |
| --- | --- |
| C(=C\c1cccc2cnncc12)/c1cccc2ccccc12 | 0.0 |
| C(=C/c1cccc2cnncc12)/c1cccc2ccccc12 | 0.6 |

C12H11BrClN7O3 (±0.3 kcal/mol):

| isomer | enthalpy above the lowest of these (kcal/mol) |
| --- | --- |
| NNc1c(Br)ncc(/N=C/[C@H](O)c2nc[nH]n2)c1/C(Cl)=C/C(=O)O | 3.2 |
| NNc1c(Br)ncc(/N=C\[C@H](O)c2nc[nH]n2)c1/C(Cl)=C\C(=O)O | 1.1 |
| NNc1c(Br)ncc(/N=C\[C@H](O)c2nc[nH]n2)c1/C(Cl)=C/C(=O)O | 7.0 |
| NNc1c(Br)ncc(/N=C/[C@H](O)c2nc[nH]n2)c1/C(Cl)=C\C(=O)O | 0.0 |

C5H6ClFO2 (±0.4 kcal/mol):

| isomer | enthalpy above the lowest of these (kcal/mol) |
| --- | --- |
| O=C(/C=C(\O)F)CCCl | 0.0 |
| O=C(/C=C/[C@H](O)F)CCl | 17.6 |